# Molecules heated until they break, 1.5 ps at each temperature, computed

SMILES	first breaks at (K)	bonds broken	pieces
[N-]=[N+]=NC12c3ccccc3C(c3ccccc31)c1cc(Cl)ccc12	3200	C–C and N=N	C20H12ClN and N2
O=CC(=O)C1CC(C=C[SiH2][SiH3])CC(NC[SiH3])C1	2500	Si–H and Si–Si	C11H21NO2Si2 and H2Si
C=CNNNP[PH]1=NP(C#CC)(C#COC23CC(NO)(C2)C3)=N[PH](SSNC=O)=N1	2500	C–C, C–O, N–N, N–O, P–H and P–S	C5H8N5OP4, C5H7N, C2H4N, CH2NOS2 and HO
PB1NBNB(P)N1P	none up to 4000	none	B3P3H9N3
c1ccc(C(c2ccccc2)(c2ccccc2)c2ccccc2)cc1	3200	C–C	C19H15 and C6H5
[N-]=[N+]=Nc1ccc2c(c1)C1(N=[N+]=[N-])c3ccc(N=[N+]=[N-])cc3C2(N=[N+]=[N-])c2cc(N=[N+]=[N-])ccc21	2500	N=N	C20H9N13 and N2 (nitrogen)
O=C(NS)[SiH2][SiH2]c1ccc2c(c1)C1([SiH2][SiH2]C(=O)NS)c3ccccc3C2([SiH2][SiH2]C(=O)NS)c2cc([SiH2][SiH2]C(=O)NS)ccc21	2500	C–Si, N–S and S–H	C23H32N3O3S3Si8, CHNO and HS
FC(F)(F)c1cc2ccc3ccc(C(F)(F)F)c4ccc(c1C(F)(F)F)c2c34	none up to 4000	none	C19H7F9